## Vibrations, calculated (gas phase, harmonic)

### FC(F)[C@H]1C[C@H]2NCCC[C@H]2O[C@H]1Cl, C9H14ClF2NO

Harmonic vibrations (cm^-1): 67, 78, 99, 131, 141, 168, 218, 269, 297, 326, 335, 358, 403, 452, 484, 490, 544, 579, 622, 646, 690, 745, 775, 826, 871, 883, 911, 937, 955, 996, 1000, 1065, 1081, 1089, 1101, 1119, 1130, 1151, 1164, 1167, 1171, 1210, 1237, 1272, 1287, 1296, 1317, 1327, 1344, 1361, 1370, 1378, 1380, 1385, 1395, 1400, 1408, 1408, 1448, 1480, 1489, 1499, 1499, 1520, 3002, 3017, 3022, 3037, 3039, 3042, 3066, 3088, 3094, 3098, 3119, 3123, 3140, 3512
Zero-point energy: 146.7 kcal/mol
Entropy at 298.15 K (vibrations below 60 cm^-1 counted as 60): 462.0 J/(mol K)
Rotational constants (GHz): 1.144, 0.402, 0.376

### FC(F)[C@H]1C[C@H]2NCCC[C@H]2O[C@@H]1Cl, C9H14ClF2NO

Harmonic vibrations (cm^-1): 58, 73, 78, 119, 138, 164, 215, 241, 290, 302, 358, 395, 426, 441, 466, 495, 537, 580, 618, 682, 718, 758, 770, 804, 863, 885, 927, 938, 956, 987, 1015, 1061, 1072, 1084, 1110, 1119, 1139, 1160, 1169, 1173, 1186, 1212, 1226, 1256, 1273, 1297, 1304, 1340, 1344, 1352, 1375, 1380, 1390, 1396, 1406, 1411, 1423, 1426, 1438, 1478, 1489, 1498, 1503, 1512, 2928, 2932, 3021, 3037, 3054, 3064, 3074, 3091, 3096, 3108, 3111, 3120, 3134, 3530
Zero-point energy: 146.7 kcal/mol
Entropy at 298.15 K (vibrations below 60 cm^-1 counted as 60): 468.0 J/(mol K)
Rotational constants (GHz): 0.937, 0.425, 0.326

### FC(F)[C@H]1C[C@@H]2OCC[C@H]21, C7H10F2O

Harmonic vibrations (cm^-1): 58, 97, 133, 163, 279, 335, 366, 412, 464, 568, 591, 651, 738, 801, 830, 890, 904, 930, 942, 983, 1026, 1086, 1096, 1114, 1129, 1141, 1181, 1197, 1205, 1220, 1243, 1247, 1253, 1284, 1313, 1344, 1367, 1385, 1428, 1442, 1469, 1497, 1506, 1524, 2974, 3038, 3062, 3076, 3088, 3099, 3114, 3118, 3136, 3156
Zero-point energy: 103.9 kcal/mol
Entropy at 298.15 K (vibrations below 60 cm^-1 counted as 60): 388.8 J/(mol K)
Rotational constants (GHz): 2.748, 0.870, 0.724